# Calculated reaction enthalpies from bond strengths (gas phase, 298.15 K, bond dissociation enthalpies in kJ/mol, ±2 kJ/mol)

CS(=O)(=O)OCc1ccccc1 + CCl → Cc1ccc(COS(C)(=O)=O)cc1 + Cl: ΔH -42 kJ/mol
  broken: C-H in CS(=O)(=O)OCc1ccccc1 473, C-Cl in CCl 350
  formed: C-C in Cc1ccc(COS(C)(=O)=O)cc1 434, H-Cl in Cl 431